Effects of one substituent, calculated (isolated molecules, 298.15 K, from a machine-learned potential, ±2 kJ/mol):

**Bond dissociation enthalpy**

{"substituent": "H", "molecule": "C=Cc1cccc(NC(C)=O)c1", "product": "C=Cc1[c]ccc(NC(C)=O)c1 + [H]", "bond_dissociation_enthalpy_kj_per_mol": 473}
{"substituent": "nitro", "molecule": "C=Cc1cccc(NC(=O)C[N+](=O)[O-])c1", "product": "C=Cc1[c]ccc(NC(=O)C[N+](=O)[O-])c1 + [H]", "bond_dissociation_enthalpy_kj_per_mol": 474}
{"substituent": "hydroxymethyl", "molecule": "C=Cc1cccc(NC(=O)CCO)c1", "product": "C=Cc1[c]ccc(NC(=O)CCO)c1 + [H]", "bond_dissociation_enthalpy_kj_per_mol": 474}
{"substituent": "carbamoyl", "molecule": "C=Cc1cccc(NC(=O)CC(N)=O)c1", "product": "C=Cc1[c]ccc(NC(=O)CC(N)=O)c1 + [H]", "bond_dissociation_enthalpy_kj_per_mol": 473}
{"substituent": "acetamido", "molecule": "C=Cc1cccc(NC(=O)CNC(C)=O)c1", "product": "C=Cc1[c]ccc(NC(=O)CNC(C)=O)c1 + [H]", "bond_dissociation_enthalpy_kj_per_mol": 472}
{"substituent": "trifluoromethyl", "molecule": "C=Cc1cccc(NC(=O)CC(F)(F)F)c1", "product": "C=Cc1[c]ccc(NC(=O)CC(F)(F)F)c1 + [H]", "bond_dissociation_enthalpy_kj_per_mol": 474}
{"substituent": "acetyl", "molecule": "C=Cc1cccc(NC(=O)CC(C)=O)c1", "product": "C=Cc1[c]ccc(NC(=O)CC(C)=O)c1 + [H]", "bond_dissociation_enthalpy_kj_per_mol": 473}
{"substituent": "methoxy", "molecule": "C=Cc1cccc(NC(=O)COC)c1", "product": "C=Cc1[c]ccc(NC(=O)COC)c1 + [H]", "bond_dissociation_enthalpy_kj_per_mol": 473}

{"substituent": "cyano", "molecule": "N#CCOC(=O)c1cccc(N)c1", "product": "N#C[CH]OC(=O)c1cccc(N)c1 + [H]", "bond_dissociation_enthalpy_kj_per_mol": 377}
{"substituent": "tert-butyl", "molecule": "CC(C)(C)COC(=O)c1cccc(N)c1", "product": "CC(C)(C)[CH]OC(=O)c1cccc(N)c1 + [H]", "bond_dissociation_enthalpy_kj_per_mol": 412}
{"substituent": "H", "molecule": "COC(=O)c1cccc(N)c1", "product": "[CH2]OC(=O)c1cccc(N)c1 + [H]", "bond_dissociation_enthalpy_kj_per_mol": 414}
{"substituent": "fluoro", "molecule": "Nc1cccc(C(=O)OCF)c1", "product": "Nc1cccc(C(=O)O[CH]F)c1 + [H]", "bond_dissociation_enthalpy_kj_per_mol": 423}
{"substituent": "ethynyl", "molecule": "C#CCOC(=O)c1cccc(N)c1", "product": "C#C[CH]OC(=O)c1cccc(N)c1 + [H]", "bond_dissociation_enthalpy_kj_per_mol": 365}
{"substituent": "hydroxy", "molecule": "Nc1cccc(C(=O)OCO)c1", "product": "Nc1cccc(C(=O)O[CH]O)c1 + [H]", "bond_dissociation_enthalpy_kj_per_mol": 409}
{"substituent": "aminomethyl", "molecule": "NCCOC(=O)c1cccc(N)c1", "product": "NC[CH]OC(=O)c1cccc(N)c1 + [H]", "bond_dissociation_enthalpy_kj_per_mol": 410}
{"substituent": "methylsulfonyl", "molecule": "CS(=O)(=O)COC(=O)c1cccc(N)c1", "product": "CS(=O)(=O)[CH]OC(=O)c1cccc(N)c1 + [H]", "bond_dissociation_enthalpy_kj_per_mol": 413}

**Proton affinity**

{"substituent": "methylsulfonyl", "molecule": "CS(=O)(=O)CNC(=O)NCCc1ccccc1", "product": "CS(=O)(=O)CNC(=[OH+])NCCc1ccccc1", "proton_affinity_kj_per_mol": 908}
{"substituent": "hydroxy", "molecule": "O=C(NCO)NCCc1ccccc1", "product": "OCNC(=[OH+])NCCc1ccccc1", "proton_affinity_kj_per_mol": 933}
{"substituent": "isopropyl", "molecule": "CC(C)CNC(=O)NCCc1ccccc1", "product": "CC(C)CNC(=[OH+])NCCc1ccccc1", "proton_affinity_kj_per_mol": 946}
{"substituent": "cyano", "molecule": "N#CCNC(=O)NCCc1ccccc1", "product": "N#CCNC(=[OH+])NCCc1ccccc1", "proton_affinity_kj_per_mol": 897}
{"substituent": "carboxy", "molecule": "O=C(O)CNC(=O)NCCc1ccccc1", "product": "O=C(O)CNC(=[OH+])NCCc1ccccc1", "proton_affinity_kj_per_mol": 945}
{"substituent": "methyl", "molecule": "CCNC(=O)NCCc1ccccc1", "product": "CCNC(=[OH+])NCCc1ccccc1", "proton_affinity_kj_per_mol": 943}
{"substituent": "carbamoyl", "molecule": "NC(=O)CNC(=O)NCCc1ccccc1", "product": "NC(=O)CNC(=[OH+])NCCc1ccccc1", "proton_affinity_kj_per_mol": 952}
{"substituent": "acetyl", "molecule": "CC(=O)CNC(=O)NCCc1ccccc1", "product": "CC(=O)CNC(=[OH+])NCCc1ccccc1", "proton_affinity_kj_per_mol": 940}